Computed reaction enthalpies from bond strengths (isolated molecules, 298.15 K, bond dissociation enthalpies in kJ/mol, ±3 kJ/mol):

CC(=O)CC1C=CC(OC(F)(F)F)C=C1 + hydrogen ([H][H]) -> CC1C=CC(OC(F)(F)F)C=C1 + acetaldehyde (CC=O): ΔH -11.5 kJ/mol
  broken: C-C in CC(=O)CC1C=CC(OC(F)(F)F)C=C1 355.3, H-H in hydrogen ([H][H]) 435.4
  formed: C-H in CC1C=CC(OC(F)(F)F)C=C1 429.3, C-H in acetaldehyde (CC=O) 372.9

CC(=O)NC1C=CC(Cc2ccccc2)C=C1 + chloromethane (CCl) -> methane (C) + CC(=O)NC1C=CC(Cc2cccc(Cl)c2)C=C1: ΔH -24.0 kJ/mol
  broken: H-C in CC(=O)NC1C=CC(Cc2ccccc2)C=C1 471.8, C-Cl in chloromethane (CCl) 349.7
  formed: H-C in methane (C) 438.0, C-Cl in CC(=O)NC1C=CC(Cc2cccc(Cl)c2)C=C1 407.5